## Reaction thermochemistry, computed (gas phase, 298.15 K, ±3 kJ/mol)

reaction	type	heat of reaction (kJ/mol)	Gibbs energy of reaction (kJ/mol)
O=C(O)Cc1ccon1 + CO ⇌ COC(=O)Cc1ccon1 + O	esterification with methanol	-21	-16
O=C(O)Cc1ccon1 + O[N+](=O)[O-] ⇌ O=C(O)Cc1nocc1[N+](=O)[O-] + O	nitration of the aromatic ring with nitric acid	-105	-97
CN=C(C)CC1CCC1 + C ⇌ CC=NC + CCC1CCC1	exchange of groups with methane	20	14
CN=C(C)CC1CCC1 + ClCl ⇌ CC(CC1CCC1)=NCCl + Cl	chlorination of a saturated carbon	-122	-118
Oc1ncnnc1C#CC1COc2ccccc2C1 + ClCl ⇌ Oc1ncnnc1C#CC1Cc2ccccc2OC1Cl + Cl	chlorination of a saturated carbon	-133	-129
Oc1ncnnc1C#CC1COc2ccccc2C1 + O[N+](=O)[O-] ⇌ O=[N+]([O-])c1cccc2c1CC(C#Cc1nncnc1O)CO2 + O	nitration of the aromatic ring with nitric acid	-119	-111
Cc1ccc2cccnc2c1 + ClCl ⇌ ClCc1ccc2cccnc2c1 + Cl	chlorination of a saturated carbon	-113	-110
Cc1ccc2cccnc2c1 + ClCl ⇌ Cc1ccc2c(Cl)ccnc2c1 + Cl	chlorination of the aromatic ring	-124	-121